Enthalpies of isomers (calculated, isolated molecules, 298.15 K):

**C11H11ClO2 (±1 kJ/mol)**

isomer	enthalpy above the lowest of these (kJ/mol)
O=C(/C=C\c1ccccc1)OCCCl	22
O=C(/C=C/c1ccccc1)OCCCl	0

**C7H14N2O2 (±0.9 kJ/mol)**

isomer	enthalpy above the lowest of these (kJ/mol)
NC[C@H]1CCC[C@@H](C(=O)O)N1	0
NC[C@H]1CCC[C@H](C(=O)O)N1	6

**C12H17N3O4S (±4 kJ/mol)**

isomer	enthalpy above the lowest of these (kJ/mol)
CS[C@H]1C[C@H](OCC2CCC2)O[C@H]1C(=O)c1nnno1	432
CC(C)Oc1cc(O)nc(NC(=O)[C@]2([C@H](C)O)CS2)n1	0
CO[C@H]1[C@@H](S(=O)(=O)c2nnon2)C[C@@H]2CC[C@H]3CC[C@]321	492
CC(=O)N[C@H]1CN[C@@H](S(=O)(=O)C2CCC2)c2nocc21	268

**C10H8F3NO3 (±3 kJ/mol)**

isomer	enthalpy above the lowest of these (kJ/mol)
COC(=O)c1ccc(C(F)F)c(C(N)=O)c1F	100
O=C(N[C@H](C(=O)O)C(F)(F)F)c1ccccc1	21
O=C(O)CNC(=O)c1cccc(C(F)(F)F)c1	7
O=C(O)CC(=O)Nc1cccc(C(F)(F)F)c1	0
NC(=O)c1cccc(C(=O)OCC(F)(F)F)c1	22